## Calculated bonds broken and formed (isolated molecules, 298.15 K, bond dissociation enthalpies in kcal/mol, ±0.6 kcal/mol)

CC(C)c1cccc(C(=O)NCBr)c1 + chlorine (ClCl) → hydrogen chloride (Cl) + CC(CCl)c1cccc(C(=O)NCBr)c1
Broken: H-C in CC(C)c1cccc(C(=O)NCBr)c1 101.8, Cl-Cl in chlorine (ClCl) 57.8
Formed: H-Cl in hydrogen chloride (Cl) 103.0, C-Cl in CC(CCl)c1cccc(C(=O)NCBr)c1 84.8
ΔH = 159.6 - 187.8 = -28.2 kcal/mol